Calculated bond dissociation enthalpies (isolated molecules, 298.15 K, some bonds left out, machine-learned potential, ±1.9 kJ/mol)

**NCOC(=O)C(N)N**

bond,radicals formed,bond dissociation enthalpy (kJ/mol)
N-H,[NH]COC(=O)C(N)N + [H] (hydrogen atom),440.8
N-H,[NH]C(N)C(=O)OCN + [H] (hydrogen atom),428.0
C-O,NC[O] + NC(N)[C]=O,418.1
C-H,N[CH]OC(=O)C(N)N + [H] (hydrogen atom),413.6
C-N,[NH2] (amino radical) + [CH2]OC(=O)C(N)N,385.8
C-C,NCO[C]=O + N[CH]N,356.6
C-H,NCOC(=O)[C](N)N + [H] (hydrogen atom),321.1
C-N,N[CH]C(=O)OCN + [NH2] (amino radical),289.3

**CC(=O)CC=CP**

bond,radicals formed,bond dissociation enthalpy (kJ/mol)
C-H,CC(=O)C[C]=CP + [H] (hydrogen atom),445.6
C-H,CC(=O)CC=[C]P + [H] (hydrogen atom),431.6
C-H,[CH2]C(=O)CC=CP + [H] (hydrogen atom),403.3
C-C,[CH2]C(C)=O + [CH]=CP,389.7
C-C,[CH3] (methyl radical) + O=[C]CC=CP,351.6
C-P,[CH]=CCC(C)=O + [PH2],341.7
C-H,CC(=O)[CH]C=CP + [H] (hydrogen atom),331.1
P-H,CC(=O)CC=C[PH] + [H] (hydrogen atom),317.2
C-C,C[C]=O (acetyl radical) + [CH2]C=CP,280.8

**COC(=O)CC=CCN(C)C**

bond,radicals formed,bond dissociation enthalpy (kJ/mol)
C-H,COC(=O)C[C]=CCN(C)C + [H] (hydrogen atom),463.3
C-H,COC(=O)CC=[C]CN(C)C + [H] (hydrogen atom),458.2
C-O,C[O] (methoxy radical) + CN(C)CC=CC[C]=O,418.6
C-H,[CH2]OC(=O)CC=CCN(C)C + [H] (hydrogen atom),415.9
C-C,[CH2]C(=O)OC + [CH]=CCN(C)C,407.2
C-C,[CH]=CCC(=O)OC + [CH2]N(C)C,391.1
C-H,[CH2]N(C)CC=CCC(=O)OC + [H] (hydrogen atom),388.4
C-O,[CH3] (methyl radical) + CN(C)CC=CCC([O])=O,365.7
C-H,COC(=O)CC=C[CH]N(C)C + [H] (hydrogen atom),342.4
C-H,COC(=O)[CH]C=CCN(C)C + [H] (hydrogen atom),339.4
C-N,C[N]CC=CCC(=O)OC + [CH3] (methyl radical),334.7
C-C,CO[C]=O + [CH2]C=CCN(C)C,329.8
C-N,[CH2]C=CCC(=O)OC + C[N]C,274.1

**N#CC1CCCC1O**

bond,radicals formed,bond dissociation enthalpy (kJ/mol)
C-C,[C]#N + OC1[CH]CCC1,498.2
O-H,N#CC1CCCC1[O] + [H] (hydrogen atom),443.8
C-H,N#CC1CC[CH]C1O + [H] (hydrogen atom),411.9
C-H,N#CC1[CH]CCC1O + [H] (hydrogen atom),409.9
C-H,N#CC1C[CH]CC1O + [H] (hydrogen atom),405.8
C-H,N#CC1CCC[C]1O + [H] (hydrogen atom),400.9
C-O,N#CC1[CH]CCC1 + [OH] (hydroxyl radical),396.5
C-H,N#C[C]1CCCC1O + [H] (hydrogen atom),376.6

**CC(=O)c1cc2ccc(F)cc2o1**

bond,radicals formed,bond dissociation enthalpy (kJ/mol)
C-F,CC(=O)c1cc2cc[c]cc2o1 + [F] (fluorine atom),527.5
C-H,CC(=O)c1[c]c2ccc(F)cc2o1 + [H] (hydrogen atom),507.4
C-H,CC(=O)c1cc2ccc(F)[c]c2o1 + [H] (hydrogen atom),493.4
C-H,CC(=O)c1cc2c[c]c(F)cc2o1 + [H] (hydrogen atom),484.5
C-H,CC(=O)c1cc2[c]cc(F)cc2o1 + [H] (hydrogen atom),477.5
C-C,C[C]=O (acetyl radical) + Fc1ccc2c[c]oc2c1,443.8
C-H,[CH2]C(=O)c1cc2ccc(F)cc2o1 + [H] (hydrogen atom),401.6
C-C,[CH3] (methyl radical) + O=[C]c1cc2ccc(F)cc2o1,365.0